# Proton affinities, computed (gas phase, 298.15 K, ±0.02 eV)

## CC(=O)OCOC(=O)C(N)OC(C)=O

ion formed	atom	proton affinity (eV)
CC(=O)OCOC(=O)C([NH3+])OC(C)=O	N	9.461
CC(=O)OCOC(=[OH+])C(N)OC(C)=O	O	9.025
CC(=O)OCOC(=O)C(N)OC(C)=[OH+]	O	9.002
CC(=O)OC(N)C(=O)OCOC(C)=[OH+]	O	8.985
CC(=O)OC(N)C(=O)OC[OH+]C(C)=O	O	8.236

## CC(=O)OCOC(=O)C(N)[N+](=O)[O-]

ion formed	atom	proton affinity (eV)
CC(=O)OCOC(=O)C([NH3+])[N+](=O)[O-]	N	8.877
CC(=[OH+])OCOC(=O)C(N)[N+](=O)[O-]	O	8.578
CC(=O)OCOC(=[OH+])C(N)[N+](=O)[O-]	O	8.562

## CC(C)(C)C(N)C(=O)OCC#N

ion formed	atom	proton affinity (eV)
CC(C)(C)C([NH3+])C(=O)OCC#N	N	9.391

## CC(C)(C)C(N)C(=O)OCC(=O)O

ion formed	atom	proton affinity (eV)
CC(C)(C)C([NH3+])C(=O)OCC(=O)O	N	9.756

## CC(C)(C)C(N)C(=O)OCCO

ion formed	atom	proton affinity (eV)
CC(C)(C)C([NH3+])C(=O)OCCO	N	9.739
CC(C)(C)C(N)C(=[OH+])OCCO	O	9.361

## CC(C)(C)C(N)C(=O)OCCc1ccccc1

ion formed	atom	proton affinity (eV)
CC(C)(C)C([NH3+])C(=O)OCCc1ccccc1	N	9.902
CC(C)(C)C(N)C(=[OH+])OCCc1ccccc1	O	9.334